**Calculated reaction enthalpies from bond strengths (isolated molecules, 298.15 K, bond dissociation enthalpies in kcal/mol, from a machine-learned potential, ±0.5 kcal/mol)**

CC(=O)OCC(C)CO + BrBr -> CC(=O)OBr + CC(CO)CBr; broken O-C in CC(=O)OCC(C)CO 92.3, Br-Br in BrBr 46.0; formed O-Br in CC(=O)OBr 42.5, C-Br in CC(CO)CBr 72.1; ΔH 138.3 - 114.6 = 23.7 kcal/mol

CC(C#N)CO + OO -> CC(O)CO + N#CO; broken C-C in CC(C#N)CO 120.1, O-O in OO 50.1; formed C-O in CC(O)CO 97.4, C-O in N#CO 117.6; ΔH 170.2 - 215.0 = -44.8 kcal/mol